Computed geometry (gas phase, Å, at the energy minimum):

c1c2c(cc3c1CCS3)CC2, C10H10S

Rotational constants (GHz): 2.549, 0.667, 0.539

21
c1c2c(cc3c1CCS3)CC2 C10H10S
C -0.275 0.291 -1.191
C -1.205 -0.570 -0.630
C -1.142 -0.973 0.698
C -0.147 -0.556 1.566
C 0.790 0.313 1.003
C 0.733 0.735 -0.336
C 1.808 1.733 -0.678
C 2.945 1.491 0.311
S 2.145 1.026 1.878
C -2.383 -1.842 0.587
C -2.454 -1.383 -0.915
H -0.312 0.617 -2.222
H -0.077 -0.871 2.598
H 2.149 1.638 -1.708
H 1.414 2.744 -0.544
H 3.575 0.663 -0.013
H 3.561 2.370 0.477
H -2.218 -2.909 0.725
H -3.228 -1.528 1.197
H -2.337 -2.187 -1.639
H -3.340 -0.802 -1.166

c1c2c(cc3c1NCCC3)OCC2, C11H13NO

Rotational constants (GHz): 2.241, 0.509, 0.424

26
c1c2c(cc3c1NCCC3)OCC2 C11H13NO
C -1.355 -0.240 0.487
C -0.663 -0.629 1.616
C 0.725 -0.614 1.616
C 1.445 -0.218 0.510
C 0.754 0.185 -0.639
C -0.648 0.175 -0.651
N -1.363 0.514 -1.813
C -0.662 1.306 -2.808
C 0.667 0.637 -3.108
C 1.530 0.640 -1.853
O 1.268 -1.058 2.793
C 0.189 -1.083 3.747
C -1.113 -1.185 2.940
H -2.438 -0.265 0.461
H 2.527 -0.217 0.522
H -2.284 0.862 -1.604
H -1.283 1.357 -3.701
H -0.476 2.333 -2.464
H 1.175 1.154 -3.922
H 0.473 -0.388 -3.429
H 1.909 1.650 -1.680
H 2.402 -0.001 -1.987
H 0.362 -1.920 4.417
H 0.217 -0.151 4.315
H -1.437 -2.222 2.831
H -1.922 -0.622 3.402